Bond dissociation enthalpies (calculated, gas phase, 298.15 K, from a machine-learned potential, ±0.02 eV):

CN(CCCc1ccc2ccccc2c1)C1CCC(O)C1

bond: radicals formed | bond dissociation enthalpy (eV)
- C-N: methyl radical, [CH3] + OC1CCC([N]CCCc2ccc3ccccc3c2)C1 | 3.241
- C-N: C[N]CCCc1ccc2ccccc2c1 + OC1C[CH]CC1 | 3.266
- C-N: C[N]C1CCC(O)C1 + [CH2]CCc1ccc2ccccc2c1 | 3.316
- C-C: [CH2]CN(C)C1CCC(O)C1 + [CH2]c1ccc2ccccc2c1 | 3.330
- C-C: [CH2]N(C)C1CCC(O)C1 + [CH2]Cc1ccc2ccccc2c1 | 3.569
- C-H: CN(CC[CH]c1ccc2ccccc2c1)C1CCC(O)C1 + hydrogen atom, [H] | 3.820
- C-H: CN(CCCc1ccc2ccccc2c1)[C]1CCC(O)C1 + hydrogen atom, [H] | 3.892
- C-H: CN([CH]CCc1ccc2ccccc2c1)C1CCC(O)C1 + hydrogen atom, [H] | 3.980
- C-H: [CH2]N(CCCc1ccc2ccccc2c1)C1CCC(O)C1 + hydrogen atom, [H] | 3.987
- C-O: CN(CCCc1ccc2ccccc2c1)C1C[CH]CC1 + hydroxyl radical, [OH] | 4.011
- C-H: CN(CCCc1ccc2ccccc2c1)C1CC[C](O)C1 + hydrogen atom, [H] | 4.068
- C-H: CN(CCCc1ccc2ccccc2c1)C1[CH]CC(O)C1 + hydrogen atom, [H] | 4.126
- C-H: CN(CCCc1ccc2ccccc2c1)C1C[CH]C(O)C1 + hydrogen atom, [H] | 4.229
- C-H: CN(CCCc1ccc2ccccc2c1)C1[CH]C(O)CC1 + hydrogen atom, [H] | 4.271
- C-H: CN(C[CH]Cc1ccc2ccccc2c1)C1CCC(O)C1 + hydrogen atom, [H] | 4.298
- C-C: [CH2]CCN(C)C1CCC(O)C1 + [c]1ccc2ccccc2c1 | 4.471
- O-H: CN(CCCc1ccc2ccccc2c1)C1CCC([O])C1 + hydrogen atom, [H] | 4.543
- C-H: CN(CCCc1[c]cc2ccccc2c1)C1CCC(O)C1 + hydrogen atom, [H] | 4.882
- C-H: CN(CCCc1ccc2cc[c]cc2c1)C1CCC(O)C1 + hydrogen atom, [H] | 4.889
- C-H: CN(CCCc1ccc2c[c]ccc2c1)C1CCC(O)C1 + hydrogen atom, [H] | 4.893
- C-H: CN(CCCc1[c]c2ccccc2cc1)C1CCC(O)C1 + hydrogen atom, [H] | 4.894
- C-H: CN(CCCc1c[c]c2ccccc2c1)C1CCC(O)C1 + hydrogen atom, [H] | 4.900
- C-H: CN(CCCc1ccc2ccc[c]c2c1)C1CCC(O)C1 + hydrogen atom, [H] | 4.901
- C-H: CN(CCCc1ccc2[c]cccc2c1)C1CCC(O)C1 + hydrogen atom, [H] | 4.903

O=[N+]([O-])c1ccc(C2C=CCC2)cc1

- C-N: O=[N+][O-] + [c]1ccc(C2C=CCC2)cc1 | 3.230
- C-H: O=[N+]([O-])c1ccc([C]2C=CCC2)cc1 + hydrogen atom, [H] | 3.248
- C-H: O=[N+]([O-])c1ccc(C2C=C[CH]C2)cc1 + hydrogen atom, [H] | 3.677
- C-C: O=[N+]([O-])c1cc[c]cc1 + [CH]1C=CCC1 | 3.847
- C-H: O=[N+]([O-])c1ccc(C2[CH]CC=C2)cc1 + hydrogen atom, [H] | 4.219
- C-H: O=[N+]([O-])c1c[c]c(C2C=CCC2)cc1 + hydrogen atom, [H] | 4.916
- C-H: O=[N+]([O-])c1ccc(C2C=[C]CC2)cc1 + hydrogen atom, [H] | 4.942
- C-H: O=[N+]([O-])c1ccc(C2[C]=CCC2)cc1 + hydrogen atom, [H] | 4.964
- C-H: O=[N+]([O-])c1[c]cc(C2C=CCC2)cc1 + hydrogen atom, [H] | 4.995

CC(C)c1cc(O)n[nH]1

- C-C: methyl radical, [CH3] + C[CH]c1cc(O)n[nH]1 | 3.318
- C-H: C[C](C)c1cc(O)n[nH]1 + hydrogen atom, [H] | 3.708
- O-H: CC(C)c1cc([O])n[nH]1 + hydrogen atom, [H] | 3.781
- N-H: CC(C)C1=CC(O)=N[N]1 + hydrogen atom, [H] | 4.184
- C-H: [CH2]C(C)c1cc(O)n[nH]1 + hydrogen atom, [H] | 4.408
- C-C: isopropyl radical, C[CH]C + Oc1c[c][nH]n1 | 4.710
- C-O: CC(C)c1c[c]n[nH]1 + hydroxyl radical, [OH] | 5.084
- C-H: CC(C)c1[c]c(O)n[nH]1 + hydrogen atom, [H] | 5.270

C=C(C)Cl

- C-H: [CH2]C(=C)Cl + hydrogen atom, [H] | 3.877
- C-Cl: C=[C]C + chlorine atom, [Cl] | 4.076
- C-C: C=[C]Cl + methyl radical, [CH3] | 4.397
- C-H: [CH]=C(C)Cl + hydrogen atom, [H] | 4.865

NC(=O)c1nc(Cl)c[nH]1

- N-H: NC(=O)C1=NC(Cl)=C[N]1 + hydrogen atom, [H] | 4.317
- C-Cl: NC(=O)c1n[c]c[nH]1 + chlorine atom, [Cl] | 4.335
- C-N: amino radical, [NH2] + O=[C]c1nc(Cl)c[nH]1 | 4.607
- C-C: N[C]=O + Clc1c[nH][c]n1 | 4.865
- N-H: [NH]C(=O)c1nc(Cl)c[nH]1 + hydrogen atom, [H] | 5.058
- C-H: NC(=O)c1nc(Cl)[c][nH]1 + hydrogen atom, [H] | 5.309

CSCC=COc1ccccc1

- C-S: C[S] + [CH2]C=COc1ccccc1 | 2.542
- C-S: methyl radical, [CH3] + [S]CC=COc1ccccc1 | 3.265
- C-O: CSCC=C[O] + phenyl radical, [c]1ccccc1 | 3.315
- C-O: [CH]=CCSC + phenoxy radical, [O]c1ccccc1 | 3.489
- C-H: CS[CH]C=COc1ccccc1 + hydrogen atom, [H] | 3.554
- C-H: [CH2]SCC=COc1ccccc1 + hydrogen atom, [H] | 4.081
- C-C: [CH2]SC + [CH]=COc1ccccc1 | 4.236
- C-H: CSCC=[C]Oc1ccccc1 + hydrogen atom, [H] | 4.725
- C-H: CSC[C]=COc1ccccc1 + hydrogen atom, [H] | 4.871
- C-H: CSCC=COc1c[c]ccc1 + hydrogen atom, [H] | 4.884
- C-H: CSCC=COc1[c]cccc1 + hydrogen atom, [H] | 4.906
- C-H: CSCC=COc1cc[c]cc1 + hydrogen atom, [H] | 4.930

O=C1CC(C(F)(F)F)CN1C(F)(F)F

- C-H: O=C1CC(C(F)(F)F)[CH]N1C(F)(F)F + hydrogen atom, [H] | 4.132
- C-H: O=C1[CH]C(C(F)(F)F)CN1C(F)(F)F + hydrogen atom, [H] | 4.189
- C-C: O=C1C[CH]CN1C(F)(F)F + F[C](F)F | 4.211
- C-H: O=C1C[C](C(F)(F)F)CN1C(F)(F)F + hydrogen atom, [H] | 4.325
- C-N: O=C1CC(C(F)(F)F)C[N]1 + F[C](F)F | 4.368
- C-F: O=C1CC(C(F)(F)F)CN1[C](F)F + fluorine atom, [F] | 5.407
- C-F: O=C1CC([C](F)F)CN1C(F)(F)F + fluorine atom, [F] | 5.525